Effects of one substituent (computed, isolated molecules, 298.15 K, ±0.03 eV)

Bond dissociation enthalpy

| substituent | molecule | product | bond dissociation enthalpy (eV) |
| --- | --- | --- | --- |
| acetoxy | CC(=O)OC(C)NC(=O)c1ccccc1 | CC(=O)OC(C)[N]C(=O)c1ccccc1 + [H] | 4.702 |
| bromo | CC(Br)NC(=O)c1ccccc1 | CC(Br)[N]C(=O)c1ccccc1 + [H] | 4.591 |
| carboxy | CC(NC(=O)c1ccccc1)C(=O)O | CC([N]C(=O)c1ccccc1)C(=O)O + [H] | 4.666 |
| methylsulfonyl | CC(NC(=O)c1ccccc1)S(C)(=O)=O | CC([N]C(=O)c1ccccc1)S(C)(=O)=O + [H] | 4.703 |
| vinyl | C=CC(C)NC(=O)c1ccccc1 | C=CC(C)[N]C(=O)c1ccccc1 + [H] | 4.602 |
| phenyl | CC(NC(=O)c1ccccc1)c1ccccc1 | CC([N]C(=O)c1ccccc1)c1ccccc1 + [H] | 4.574 |
| methyl | CC(C)NC(=O)c1ccccc1 | CC(C)[N]C(=O)c1ccccc1 + [H] | 4.604 |
| trifluoromethyl | CC(NC(=O)c1ccccc1)C(F)(F)F | CC([N]C(=O)c1ccccc1)C(F)(F)F + [H] | 4.640 |

Deprotonation enthalpy

| substituent | molecule | product | deprotonation enthalpy (eV) |
| --- | --- | --- | --- |
| chloro | CC(C)(C)CS(=O)(=O)NCCl | CC(C)(C)[CH-]S(=O)(=O)NCCl | 15.681 |
| ethynyl | C#CCNS(=O)(=O)CC(C)(C)C | C#CCNS(=O)(=O)[CH-]C(C)(C)C | 15.743 |
| trifluoromethyl | CC(C)(C)CS(=O)(=O)NCC(F)(F)F | CC(C)(C)[CH-]S(=O)(=O)NCC(F)(F)F | 15.591 |
| carbamoyl | CC(C)(C)CS(=O)(=O)NCC(N)=O | CC(C)(C)[CH-]S(=O)(=O)NCC(N)=O | 15.416 |
| benzyl | CC(C)(C)CS(=O)(=O)NCCc1ccccc1 | CC(C)(C)[CH-]S(=O)(=O)NCCc1ccccc1 | 15.903 |
| acetyl | CC(=O)CNS(=O)(=O)CC(C)(C)C | CC(=O)CNS(=O)(=O)[CH-]C(C)(C)C | 15.779 |
| acetamido | CC(=O)NCNS(=O)(=O)CC(C)(C)C | CC(=O)NCNS(=O)(=O)[CH-]C(C)(C)C | 15.595 |
| aminomethyl | CC(C)(C)CS(=O)(=O)NCCN | CC(C)(C)[CH-]S(=O)(=O)NCCN | 15.859 |

| substituent | molecule | product | deprotonation enthalpy (eV) |
| --- | --- | --- | --- |
| methoxycarbonyl | COC(=O)CNS(=O)(=O)c1cccc(C(N)=O)c1 | COC(=O)[CH-]NS(=O)(=O)c1cccc(C(N)=O)c1 | 14.736 |
| cyano | N#CCNS(=O)(=O)c1cccc(C(N)=O)c1 | N#C[CH-]NS(=O)(=O)c1cccc(C(N)=O)c1 | 14.749 |
| carboxy | NC(=O)c1cccc(S(=O)(=O)NCC(=O)O)c1 | NC(=O)c1cccc(S(=O)(=O)N[CH-]C(=O)O)c1 | 14.515 |
| nitro | NC(=O)c1cccc(S(=O)(=O)NC[N+](=O)[O-])c1 | NC(=O)c1cccc(S(=O)(=O)N[CH-][N+](=O)[O-])c1 | 14.128 |
| methylsulfonyl | CS(=O)(=O)CNS(=O)(=O)c1cccc(C(N)=O)c1 | CS(=O)(=O)[CH-]NS(=O)(=O)c1cccc(C(N)=O)c1 | 14.776 |
| acetyl | CC(=O)CNS(=O)(=O)c1cccc(C(N)=O)c1 | CC(=O)[CH-]NS(=O)(=O)c1cccc(C(N)=O)c1 | 14.239 |
| formyl | NC(=O)c1cccc(S(=O)(=O)NCC=O)c1 | NC(=O)c1cccc(S(=O)(=O)N[CH-]C=O)c1 | 14.433 |
| carbamoyl | NC(=O)CNS(=O)(=O)c1cccc(C(N)=O)c1 | NC(=O)[CH-]NS(=O)(=O)c1cccc(C(N)=O)c1 | 14.767 |